Geometry and vibrations (calculated, gas phase, Å, at the energy minimum):

CC(=O)NC(=O)CCC(=O)c1ccc(Cl)cc1, C12H12ClNO3:

Vibrational wavenumbers, cm⁻¹: 17, 20, 32, 52, 84, 97, 111, 126, 180, 196, 241, 259, 270, 316, 336, 363, 404, 413, 465, 472, 530, 544, 561, 565, 595, 637, 677, 705, 707, 735, 779, 835, 844, 854, 932, 962, 973, 996, 1001, 1010, 1035, 1050, 1067, 1083, 1120, 1124, 1166, 1195, 1222, 1238, 1277, 1306, 1315, 1328, 1386, 1410, 1418, 1432, 1451, 1459, 1461, 1480, 1511, 1529, 1616, 1641, 1740, 1774, 1790, 3051, 3058, 3070, 3101, 3115, 3146, 3179, 3201, 3205, 3217, 3219, 3608
Zero-point energy: 139.7 kcal/mol
Entropy at 298.15 K (vibrations below 60 cm^-1 counted as 60): 547.2 J/(mol K)
Rotational constants (GHz): 1.320, 0.137, 0.134

29
CC(=O)NC(=O)CCC(=O)c1ccc(Cl)cc1 C12H12ClNO3
C 0.251 0.558 0.786
Cl -2.273 5.981 1.099
C -2.106 3.352 1.681
H 2.044 -1.471 0.993
C -0.382 4.263 0.242
C -1.534 4.422 1.000
C 0.905 -1.956 -0.766
O 0.213 -5.410 -0.273
C -1.509 2.106 1.598
C 1.509 0.349 -0.032
C 0.207 3.007 0.167
C -0.349 1.921 0.843
H -1.560 -3.336 -1.721
O -0.254 -0.370 1.387
O 0.231 -1.512 -1.670
N 0.865 -3.270 -0.348
H -1.310 -5.037 -2.217
H -3.004 3.504 2.261
H 2.877 -1.228 -0.543
H 1.321 0.679 -1.054
C 1.922 -1.109 -0.026
C -0.826 -4.096 -1.978
H -1.930 1.255 2.114
H 2.303 0.978 0.373
H -0.273 -3.713 -2.833
C 0.093 -4.339 -0.823
H 1.428 -3.524 0.448
H 1.101 2.885 -0.428
H 0.041 5.109 -0.279

CC(=O)NC(=O)CCC(=O)c1ccc(N)cc1, C12H14N2O3:

Vibrational wavenumbers, cm⁻¹: 20, 25, 42, 62, 85, 116, 124, 132, 193, 204, 235, 274, 280, 325, 346, 378, 390, 415, 416, 478, 484, 529, 542, 568, 581, 609, 631, 646, 729, 733, 766, 793, 828, 838, 844, 850, 918, 965, 966, 995, 1000, 1016, 1031, 1050, 1066, 1078, 1089, 1148, 1165, 1197, 1216, 1264, 1296, 1308, 1326, 1337, 1365, 1369, 1395, 1417, 1459, 1465, 1472, 1481, 1482, 1530, 1560, 1624, 1651, 1671, 1719, 1765, 1784, 3042, 3069, 3075, 3088, 3141, 3145, 3177, 3179, 3179, 3203, 3211, 3523, 3585, 3694
Zero-point energy: 156.5 kcal/mol
Entropy at 298.15 K (vibrations below 60 cm^-1 counted as 60): 543.7 J/(mol K)
Rotational constants (GHz): 0.992, 0.197, 0.182

31
CC(=O)NC(=O)CCC(=O)c1ccc(N)cc1 C12H14N2O3
C 1.656 1.939 -3.148
O -1.262 2.293 -2.919
C -1.493 -0.004 -2.309
H -1.751 -0.678 4.139
C -0.713 1.230 -2.718
H -2.349 -0.839 -0.517
H -2.035 -0.276 1.745
H 1.052 -2.441 5.562
C 0.195 -1.568 3.937
H 0.756 3.829 -2.726
N 0.648 1.028 -2.815
O 2.805 1.559 -3.109
C -0.246 -0.886 -0.270
C -1.500 -0.211 -0.796
H -1.090 -0.891 -2.794
H -2.511 0.162 -2.654
C -1.123 -0.742 2.092
C 1.039 -1.707 1.680
N 0.379 -1.744 5.296
C 1.265 3.329 -3.546
O 0.632 -1.249 -1.036
H 2.172 3.858 -3.818
C -0.971 -0.970 3.449
H -0.456 -1.769 5.854
H 0.988 0.119 -2.526
C 1.200 -1.934 3.032
H 2.109 -2.391 3.402
C -0.125 -1.108 1.186
H 0.562 3.308 -4.375
H -1.645 0.740 -0.278
H 1.812 -1.987 0.979

CC(=O)OC(=O)CCC(=O)B(O)O, C6H9BO6:

Vibrational wavenumbers, cm⁻¹: 22, 37, 50, 65, 74, 89, 99, 136, 176, 245, 292, 304, 339, 368, 432, 471, 534, 562, 579, 592, 632, 641, 683, 688, 741, 780, 903, 928, 982, 1011, 1029, 1031, 1057, 1071, 1090, 1125, 1203, 1258, 1277, 1362, 1370, 1411, 1428, 1452, 1459, 1478, 1487, 1489, 1712, 1805, 1872, 3046, 3066, 3077, 3085, 3139, 3142, 3185, 3786, 3846
Zero-point energy: 101.9 kcal/mol
Entropy at 298.15 K (vibrations below 60 cm^-1 counted as 60): 505.9 J/(mol K)
Rotational constants (GHz): 1.159, 0.499, 0.427

22
CC(=O)OC(=O)CCC(=O)B(O)O C6H9BO6
H -2.360 0.361 -0.156
H 1.918 -3.243 -0.871
B -0.532 2.116 -1.662
H -1.718 -1.148 1.730
O 1.149 -0.767 1.126
O 0.123 3.281 -1.841
C -1.313 0.219 0.125
H -1.674 0.543 2.233
C 0.191 -0.375 2.096
O 0.098 -2.741 0.865
H 0.485 3.581 -0.999
C -0.582 1.502 -0.178
O -1.134 1.453 -2.677
C 2.038 -2.242 -0.473
H -1.046 1.904 -3.520
O 0.558 -0.192 3.208
H 3.022 -2.126 -0.025
H 1.950 -1.507 -1.271
C -1.211 -0.195 1.582
O 0.001 2.118 0.703
C 0.983 -1.988 0.558
H -0.947 -0.555 -0.554

CC(=O)OC(=O)CCC(=O)Br, C6H7BrO4:

Vibrational wavenumbers, cm⁻¹: 18, 31, 50, 79, 106, 136, 181, 202, 243, 305, 371, 399, 438, 464, 539, 580, 604, 686, 710, 801, 892, 940, 972, 1004, 1033, 1068, 1079, 1164, 1194, 1234, 1255, 1373, 1408, 1409, 1444, 1467, 1476, 1490, 1811, 1843, 1865, 3072, 3073, 3078, 3123, 3136, 3158, 3176
Zero-point energy: 80.3 kcal/mol
Entropy at 298.15 K (vibrations below 60 cm^-1 counted as 60): 468.2 J/(mol K)
Rotational constants (GHz): 2.345, 0.296, 0.280

18
CC(=O)OC(=O)CCC(=O)Br C6H7BrO4
C -0.677 2.223 0.613
Br -0.377 4.050 1.235
H -1.956 -0.200 0.607
H 2.296 -0.815 -1.658
O -0.257 -1.646 -0.408
C -1.065 -0.155 1.228
H 0.786 -0.090 -2.195
C -0.811 1.247 1.749
C 0.620 -2.084 -1.419
C 0.113 -0.653 0.434
O 0.640 -3.248 -1.657
C 1.356 -1.015 -2.164
H -1.213 -0.842 2.063
H 0.110 1.299 2.330
O 1.239 -0.257 0.559
H 1.552 -1.384 -3.166
O -0.739 1.980 -0.543
H -1.619 1.592 2.392

CC(=O)OC(=O)CCC(=O)C#N, C7H7NO4:

Vibrational wavenumbers, cm⁻¹: 19, 34, 49, 80, 110, 127, 144, 183, 243, 263, 306, 333, 428, 510, 536, 547, 571, 595, 612, 699, 767, 802, 897, 966, 999, 1031, 1059, 1076, 1109, 1166, 1197, 1235, 1263, 1392, 1408, 1416, 1445, 1465, 1476, 1489, 1768, 1810, 1867, 2269, 3056, 3073, 3076, 3100, 3134, 3159, 3176
Zero-point energy: 85.1 kcal/mol
Entropy at 298.15 K (vibrations below 60 cm^-1 counted as 60): 471.0 J/(mol K)
Rotational constants (GHz): 2.457, 0.445, 0.412

19
CC(=O)OC(=O)CCC(=O)C#N C7H7NO4
H -2.003 -1.066 -1.117
H 0.874 0.786 2.209
O -1.162 -0.608 1.430
C -0.406 -0.009 -2.101
N 2.179 1.647 -3.840
C -0.517 -0.782 2.672
H 0.930 0.145 3.878
C 1.468 1.436 -2.951
C -1.286 -0.275 -0.897
O 0.560 1.795 -0.838
H 0.199 -0.882 -2.355
O 0.651 -1.173 0.206
H -1.854 0.607 -0.609
C -0.460 -0.724 0.279
H 1.593 -0.788 2.522
C 0.535 1.136 -1.846
C 0.807 -0.103 2.829
H -0.997 0.234 -2.986
O -1.110 -1.374 3.515

CC(=O)OC(=O)CCC(=O)C(=O)O, C7H8O6:

Vibrational wavenumbers, cm⁻¹: 25, 35, 40, 70, 92, 107, 113, 160, 200, 252, 299, 352, 386, 394, 458, 528, 539, 587, 601, 666, 685, 700, 724, 783, 794, 939, 984, 993, 1029, 1051, 1070, 1094, 1124, 1206, 1236, 1248, 1264, 1380, 1403, 1411, 1432, 1442, 1454, 1479, 1486, 1767, 1827, 1842, 1844, 3066, 3068, 3090, 3112, 3139, 3144, 3186, 3675
Zero-point energy: 95.9 kcal/mol
Entropy at 298.15 K (vibrations below 60 cm^-1 counted as 60): 491.0 J/(mol K)
Rotational constants (GHz): 2.122, 0.345, 0.333

21
CC(=O)OC(=O)CCC(=O)C(=O)O C7H8O6
O -0.459 -0.069 2.077
O 0.524 1.423 -2.630
O 1.702 0.463 -0.946
C 1.459 1.434 -1.884
O -1.559 -1.645 3.878
C 0.772 -0.513 -0.613
H 2.609 2.891 -0.852
O 1.194 -1.554 -0.214
C -1.912 -1.855 2.613
C -1.506 -1.095 0.175
C -0.691 -0.162 -0.698
H 3.505 1.961 -2.041
H -2.577 -0.931 0.036
O -2.705 -2.681 2.260
H -1.331 -2.142 -0.072
C 2.554 2.452 -1.846
H -0.829 0.878 -0.412
C -1.204 -0.912 1.629
H -0.996 -0.242 -1.739
H -0.916 -0.917 3.870
H 2.364 3.215 -2.591